Distorted molecules, computed positions (Å) and forces (kcal/mol/Å, ±0.2). Atoms in the order of the SMILES, hydrogens last

## C/C=C\COO

Energy above the relaxed shape: 61.1 kcal/mol

atom x y z Fx Fy Fz
C1 -0.899 1.486 0.259 -130.7 70.8 -274.8
C2 -0.950 0.382 -0.678 -67.3 -104.2 -62.0
C3 -0.519 -0.888 -0.464 34.3 -22.0 22.8
C4 0.423 -1.187 0.778 -22.2 -0.2 1.5
O5 1.733 -1.406 0.369 29.6 31.8 -23.8
O6 2.215 -0.031 0.023 -3.2 -8.7 -63.5
H7 -0.459 2.283 -0.583 -27.4 -21.3 52.7
H8 -0.228 1.470 0.844 190.0 -12.6 196.9
H9 -1.869 1.817 0.466 -25.4 14.0 22.1
H10 -1.721 0.330 -1.626 46.2 25.5 52.7
H11 -0.631 -1.806 -1.195 2.0 51.7 33.3
H12 0.469 -0.427 1.617 -13.9 -13.4 -27.0
H13 0.257 -2.160 1.253 -17.1 1.4 -2.9
H14 2.085 0.035 -1.019 5.2 -12.8 72.0

## C[Si](C)(C)C(=O)CC(=O)S(C)(=O)=O

Energy above the relaxed shape: 22.3 kcal/mol

atom x y z Fx Fy Fz
C1 1.454 1.083 -1.630 60.8 -5.6 -29.3
Si2 0.381 -0.390 -1.799 -31.4 41.9 2.4
C3 -0.965 -0.012 -3.047 -26.4 -47.0 49.5
C4 1.255 -1.902 -2.079 -29.1 -77.8 -16.8
C5 -0.476 -0.588 -0.135 -32.3 62.9 -26.5
O6 -0.363 -1.548 0.541 11.7 -63.4 43.4
C7 -1.442 0.533 0.386 18.9 16.7 16.2
C8 -1.536 0.427 1.885 21.0 32.2 15.1
O9 -2.411 0.078 2.614 -9.5 -10.4 -10.7
S10 0.000 1.101 2.772 -28.8 -28.7 32.7
C11 0.269 -0.266 3.913 59.2 3.2 -65.4
O12 1.029 1.093 1.797 28.2 9.8 -21.7
O13 -0.327 2.262 3.556 1.4 -1.5 -12.4
H14 2.162 1.008 -0.805 1.7 -9.8 3.0
H15 1.025 2.031 -1.449 -22.2 21.9 -3.6
H16 2.132 1.175 -2.563 -25.7 -1.0 28.5
H17 -1.702 -0.850 -3.088 9.5 11.5 4.0
H18 -0.602 0.049 -3.994 30.9 4.7 -65.5
H19 -1.519 0.876 -2.887 -10.3 22.0 11.8
H20 1.989 -2.140 -1.337 12.7 0.7 7.7
H21 0.529 -2.838 -2.093 28.7 44.6 1.8
H22 1.682 -1.877 -3.067 11.8 -2.5 -8.3
H23 -1.111 1.559 0.101 2.5 -16.3 6.7
H24 -2.445 0.463 0.059 -24.0 -13.2 -19.7
H25 -0.553 -0.331 4.513 -46.6 -7.6 38.2
H26 1.199 -0.020 4.436 -7.3 -2.2 0.1
H27 0.426 -1.151 3.242 -5.5 14.8 18.7